## Conformers, calculated (gas phase, atoms numbered as in the SMILES, hydrogens last, ±0.1 kcal/mol)

### C(=C\[C@@H]1CCCS1)/c1cc[nH]c1

conformer: shape, energy above the lowest (kcal/mol)
1: C1-C2-C3-C4 -123°; C2-C1-C8-C9 3°, 0.00
2: C1-C2-C3-C4 -125°; C2-C1-C8-C9 2°, 0.68
3: C1-C2-C3-C4 -125°; C2-C1-C8-C9 -174°, 1.00
4: C1-C2-C3-C4 114°; C2-C1-C8-C9 5°, 1.10
5: C1-C2-C3-C4 114°; C2-C1-C8-C9 2°, 1.72

### C(=C/[C@@H]1CCCS[C@@H]2NCCC[C@@H]12)/c1cccnc1

1: C1-C2-C3-C4 -123°; C2-C1-C14-C15 139°; S7 on C8 equatorial; C3 on C13 equatorial, 0.00
2: C1-C2-C3-C4 -129°; C2-C1-C14-C15 52°; S7 on C8 equatorial; C3 on C13 equatorial, 0.38
3: C1-C2-C3-C4 -112°; C2-C1-C14-C15 46°; S7 on C8 equatorial; C3 on C13 equatorial, 1.87
4: C1-C2-C3-C4 -110°; C2-C1-C14-C15 133°; S7 on C8 equatorial; C3 on C13 equatorial, 2.20
5: C1-C2-C3-C4 32°; C2-C1-C14-C15 -135°; S7 on C8 equatorial; C3 on C13 equatorial, 3.41

### C(=C/[C@@H]1CCCS[C@H]2NCCC[C@@H]12)/c1cccnc1

1: C1-C2-C3-C4 -119°; C2-C1-C14-C15 -45°; S7 on C8 axial; C3 on C13 equatorial, 0.00
2: C1-C2-C3-C4 -117°; C2-C1-C14-C15 -132°; S7 on C8 equatorial; C3 on C13 axial, 0.14
3: C1-C2-C3-C4 -112°; C2-C1-C14-C15 45°; S7 on C8 axial; C3 on C13 equatorial, 0.25
4: C1-C2-C3-C4 -117°; C2-C1-C14-C15 47°; S7 on C8 equatorial; C3 on C13 axial, 0.54
5: C1-C2-C3-C4 -83°; C2-C1-C14-C15 120°; S7 on C8 axial; C3 on C13 equatorial, 1.70

### C(=C\[C@@H]1CCCS[C@@H]2NCCC[C@@H]12)/c1cccnc1

1: C1-C2-C3-C4 -114°; C2-C1-C14-C15 2°; S7 on C8 equatorial; C3 on C13 equatorial, 0.00
2: C1-C2-C3-C4 -115°; C2-C1-C14-C15 13°; S7 on C8 equatorial; C3 on C13 equatorial, 1.72
3: C1-C2-C3-C4 31°; C2-C1-C14-C15 10°; S7 on C8 equatorial; C3 on C13 equatorial, 1.95
4: C1-C2-C3-C4 128°; C2-C1-C14-C15 -8°; S7 on C8 equatorial; C3 on C13 equatorial, 2.35
5: C1-C2-C3-C4 132°; C2-C1-C14-C15 19°; S7 on C8 equatorial; C3 on C13 equatorial, 2.39

### C(=C\[C@@H]1CCCS[C@@H]2NCCC[C@H]12)/c1cccnc1

1: C1-C2-C3-C4 14°; C2-C1-C14-C15 157°; S7 on C8 equatorial; C3 on C13 axial, 0.00
2: C1-C2-C3-C4 -127°; C2-C1-C14-C15 7°, 0.60
3: C1-C2-C3-C4 -118°; C2-C1-C14-C15 15°, 1.38
4: C1-C2-C3-C4 -119°; C2-C1-C14-C15 158°, 1.61
5: C1-C2-C3-C4 8°; C2-C1-C14-C15 -17°; S7 on C8 axial; C3 on C13 equatorial, 2.61

### C(=C/[C@@H]1CCCc2ncoc2C1)/c1ccccc1

1: C1-C2-C3-C4 -106°; C2-C1-C13-C14 42°, 0.00
2: C1-C2-C3-C4 -128°; C2-C1-C13-C14 141°, 0.09
3: C1-C2-C3-C4 -126°; C2-C1-C13-C14 -41°, 0.10
4: C1-C2-C3-C4 -111°; C2-C1-C13-C14 -139°, 1.36
5: C1-C2-C3-C4 126°; C2-C1-C13-C14 -105°, 3.28